Reaction enthalpies from bond strengths, computed (isolated molecules, 298.15 K, bond dissociation enthalpies in kJ/mol, ±2 kJ/mol)

O=[N+]([O-])c1nccc(CO)n1 + hydrogen chloride (Cl) -> O=[N+]([O-])c1nccc(C(O)Cl)n1 + hydrogen ([H][H])
Broken: C-H in O=[N+]([O-])c1nccc(CO)n1 326.7, Cl-H in hydrogen chloride (Cl) 431.1
Formed: C-Cl in O=[N+]([O-])c1nccc(C(O)Cl)n1 269.4, H-H in hydrogen ([H][H]) 435.4
ΔH = 757.8 - 704.8 = 53.0 kJ/mol